**Computed conformers (gas phase, atoms numbered as in the SMILES, hydrogens last, machine-learned potential, ±0.004 eV)**

NC[C@@H]1[C@H](CCO)CCC[C@@H]1NC(=O)[C@@H]1CCSCSC1

conformer: shape | energy above the lowest (eV)
- 1: H22-N1-C2-C3 174°; N1-C2-C3-C4 -173°; C3-C4-C5-C6 -97°; C4-C5-C6-O7 174°; C5-C6-O7-H32 174°; C2 on C3 axial; C5 on C4 equatorial; N12 on C11 equatorial; hydrogen bond N12-H···N1 1.99 Å | 0.000
- 2: H22-N1-C2-C3 -175°; N1-C2-C3-C4 -168°; C3-C4-C5-C6 154°; C4-C5-C6-O7 -179°; C5-C6-O7-H32 -68°; C2 on C3 equatorial; C5 on C4 axial; N12 on C11 axial | 0.013
- 3: H22-N1-C2-C3 -72°; N1-C2-C3-C4 79°; C3-C4-C5-C6 162°; C4-C5-C6-O7 -59°; C5-C6-O7-H32 -64°; C2 on C3 axial; C5 on C4 equatorial; N12 on C11 equatorial | 0.040
- 4: H22-N1-C2-C3 -64°; N1-C2-C3-C4 -150°; C3-C4-C5-C6 153°; C4-C5-C6-O7 175°; C5-C6-O7-H32 59°; C2 on C3 axial; C5 on C4 equatorial; N12 on C11 equatorial | 0.043

NC[C@@H]1[C@@H](CCc2ccccn2)CS[C@@]2(NN)CCCC[C@@H]12

- 1: H23-N1-C2-C3 -64°; N1-C2-C3-C4 -176°; C3-C4-C5-C6 -51°; C4-C5-C6-C7 -178°; C5-C6-C7-C8 106°; C2 on C3 axial; C5 on C4 axial; N16 on C15 axial; C18 on C15 equatorial; C21 on C22 axial; S14 on C15 axial; N16 on C15 equatorial; C3 on C22 equatorial | 0.000
- 2: H23-N1-C2-C3 82°; N1-C2-C3-C4 -66°; C3-C4-C5-C6 -51°; C4-C5-C6-C7 -171°; C5-C6-C7-C8 -101°; C2 on C3 axial; C5 on C4 axial; N16 on C15 axial; C18 on C15 equatorial; C21 on C22 axial; S14 on C15 axial; N16 on C15 equatorial; C3 on C22 equatorial | 0.105
- 3: H23-N1-C2-C3 62°; N1-C2-C3-C4 45°; C3-C4-C5-C6 -54°; C4-C5-C6-C7 -178°; C5-C6-C7-C8 100°; C2 on C3 axial; C5 on C4 axial; N16 on C15 axial; C18 on C15 equatorial; C21 on C22 axial; S14 on C15 axial; N16 on C15 equatorial; C3 on C22 equatorial | 0.111
- 4: H23-N1-C2-C3 -47°; N1-C2-C3-C4 -66°; C3-C4-C5-C6 -91°; C4-C5-C6-C7 68°; C5-C6-C7-C8 -122°; C2 on C3 axial; C5 on C4 axial; N16 on C15 axial; C18 on C15 equatorial; C21 on C22 axial; S14 on C15 axial; N16 on C15 equatorial; C3 on C22 equatorial | 0.112
- 5: H23-N1-C2-C3 85°; N1-C2-C3-C4 -63°; C3-C4-C5-C6 82°; C4-C5-C6-C7 -63°; C5-C6-C7-C8 -67° | 0.193

NC[C@@H]1[C@@H](CCc2ccccn2)CS[C@@]2(NN)CCCC[C@H]12

- 1: H23-N1-C2-C3 -73°; N1-C2-C3-C4 52°; C3-C4-C5-C6 -88°; C4-C5-C6-C7 64°; C5-C6-C7-C8 -109°; C2 on C3 axial; C5 on C4 axial; N16 on C15 axial; C18 on C15 equatorial; C21 on C22 equatorial; S14 on C15 equatorial; N16 on C15 axial; C3 on C22 equatorial | 0.000
- 2: H23-N1-C2-C3 63°; N1-C2-C3-C4 48°; C3-C4-C5-C6 -60°; C4-C5-C6-C7 -56°; C5-C6-C7-C8 115°; C2 on C3 axial; C5 on C4 axial; N16 on C15 axial; C18 on C15 equatorial; C21 on C22 equatorial; S14 on C15 equatorial; N16 on C15 axial; C3 on C22 equatorial | 0.092
- 3: H23-N1-C2-C3 155°; N1-C2-C3-C4 -176°; C3-C4-C5-C6 -69°; C4-C5-C6-C7 -64°; C5-C6-C7-C8 126° | 0.112
- 4: H23-N1-C2-C3 -166°; N1-C2-C3-C4 71°; C3-C4-C5-C6 -144°; C4-C5-C6-C7 -61°; C5-C6-C7-C8 100°; hydrogen bond N16-H···N1 2.29 Å | 0.173
- 5: H23-N1-C2-C3 51°; N1-C2-C3-C4 -177°; C3-C4-C5-C6 -164°; C4-C5-C6-C7 59°; C5-C6-C7-C8 -116° | 0.361

NC[C@@H]1[C@@H](CCc2ccccn2)CS[C@]2(NN)CCCC[C@@H]12

- 1: H23-N1-C2-C3 62°; N1-C2-C3-C4 -128°; C3-C4-C5-C6 83°; C4-C5-C6-C7 -62°; C5-C6-C7-C8 116°; C2 on C3 equatorial; C5 on C4 equatorial; N16 on C15 axial; C18 on C15 equatorial; C21 on C22 equatorial; S14 on C15 equatorial; N16 on C15 axial; C3 on C22 equatorial | 0.000
- 2: H23-N1-C2-C3 66°; N1-C2-C3-C4 60°; C3-C4-C5-C6 175°; C4-C5-C6-C7 168°; C5-C6-C7-C8 -163°; C2 on C3 equatorial; C5 on C4 equatorial; N16 on C15 axial; C18 on C15 equatorial; C21 on C22 equatorial; S14 on C15 equatorial; N16 on C15 axial; C3 on C22 equatorial | 0.189
- 3: H23-N1-C2-C3 -65°; N1-C2-C3-C4 63°; C3-C4-C5-C6 77°; C4-C5-C6-C7 -62°; C5-C6-C7-C8 119°; C2 on C3 equatorial; C5 on C4 equatorial; N16 on C15 axial; C18 on C15 equatorial; C21 on C22 equatorial; S14 on C15 equatorial; N16 on C15 axial; C3 on C22 equatorial | 0.200
- 4: H23-N1-C2-C3 -61°; N1-C2-C3-C4 65°; C3-C4-C5-C6 50°; C4-C5-C6-C7 66°; C5-C6-C7-C8 -119°; C2 on C3 equatorial; C5 on C4 equatorial; N16 on C15 axial; C18 on C15 equatorial; C21 on C22 equatorial; S14 on C15 equatorial; N16 on C15 axial; C3 on C22 equatorial | 0.209
- 5: H23-N1-C2-C3 -67°; N1-C2-C3-C4 71°; C3-C4-C5-C6 -179°; C4-C5-C6-C7 55°; C5-C6-C7-C8 -125° | 0.254

NC[C@@H]1[C@H](CCc2ccccn2)CS[C@@]2(NN)CCCC[C@@H]12

- 1: H23-N1-C2-C3 54°; N1-C2-C3-C4 -178°; C3-C4-C5-C6 54°; C4-C5-C6-C7 54°; C5-C6-C7-C8 -126°; C2 on C3 axial; C5 on C4 equatorial; N16 on C15 axial; C18 on C15 equatorial; C21 on C22 axial; S14 on C15 axial; N16 on C15 equatorial; C3 on C22 equatorial; hydrogen bond N17-H···N1 2.18 Å | 0.000
- 2: H23-N1-C2-C3 170°; N1-C2-C3-C4 -178°; C3-C4-C5-C6 160°; C4-C5-C6-C7 -178°; C5-C6-C7-C8 -106°; C2 on C3 axial; C5 on C4 equatorial; N16 on C15 axial; C18 on C15 equatorial; C21 on C22 axial; S14 on C15 axial; N16 on C15 equatorial; C3 on C22 equatorial; hydrogen bond N17-H···N1 2.17 Å | 0.048
- 3: H23-N1-C2-C3 178°; N1-C2-C3-C4 -88°; C3-C4-C5-C6 167°; C4-C5-C6-C7 -178°; C5-C6-C7-C8 3°; C2 on C3 axial; C5 on C4 equatorial; N16 on C15 axial; C18 on C15 equatorial; C21 on C22 axial; S14 on C15 axial; N16 on C15 equatorial; C3 on C22 equatorial | 0.057
- 4: H23-N1-C2-C3 180°; N1-C2-C3-C4 47°; C3-C4-C5-C6 167°; C4-C5-C6-C7 -176°; C5-C6-C7-C8 -102°; C2 on C3 axial; C5 on C4 equatorial; N16 on C15 axial; C18 on C15 equatorial; C21 on C22 axial; S14 on C15 axial; N16 on C15 equatorial; C3 on C22 equatorial | 0.070
- 5: H23-N1-C2-C3 -158°; N1-C2-C3-C4 67°; C3-C4-C5-C6 -85°; C4-C5-C6-C7 -77°; C5-C6-C7-C8 129°; C2 on C3 axial; C5 on C4 equatorial; N16 on C15 axial; C18 on C15 equatorial; C21 on C22 axial; S14 on C15 axial; N16 on C15 equatorial; C3 on C22 equatorial; hydrogen bond N16-H···N1 2.05 Å | 0.126

NC[C@@H]1[C@@H](CO)N(CCCc2nnn[nH]2)[C@@H]1C(F)(F)F

- 1: H21-N1-C2-C3 -73°; N1-C2-C3-C4 -66°; C3-C4-C5-O6 168°; C4-C5-O6-H29 76°; C4-N7-C8-C9 161°; hydrogen bond N15-H···O6 1.86 Å | 0.000
- 2: H21-N1-C2-C3 69°; N1-C2-C3-C4 -177°; C3-C4-C5-O6 49°; C4-C5-O6-H29 -173°; C4-N7-C8-C9 165°; hydrogen bond N15-H···O6 1.89 Å | 0.059
- 3: H21-N1-C2-C3 170°; N1-C2-C3-C4 180°; C3-C4-C5-O6 46°; C4-C5-O6-H29 -174°; C4-N7-C8-C9 -75° | 0.080
- 4: H21-N1-C2-C3 78°; N1-C2-C3-C4 -71°; C3-C4-C5-O6 51°; C4-C5-O6-H29 -175°; C4-N7-C8-C9 -143° | 0.103
- 5: H21-N1-C2-C3 51°; N1-C2-C3-C4 32°; C3-C4-C5-O6 -179°; C4-C5-O6-H29 73°; C4-N7-C8-C9 -76°; hydrogen bond N15-H···O6 1.88 Å | 0.210